## Computed isomers (gas phase, 298.15 K, from a machine-learned potential, ±0.2 kcal/mol)

### C11H21NO2

isomer: relative enthalpy (kcal/mol)
CO[C@H]1CC[C@@](/C=N/O)(C(C)C)CC1: 0.0
CO[C@H]1CC[C@](/C=N/O)(C(C)C)CC1: 0.2
CO[C@H]1CC[C@@](/C=N\O)(C(C)C)CC1: 3.0
CO[C@H]1CC[C@](/C=N\O)(C(C)C)CC1: 3.1

### C6H8N2O

N#CC[C@@H]1C[C@H]1C(N)=O: 0.0
N#CC[C@@H]1C[C@@H]1C(N)=O: 0.4